**Geometry and vibrations, computed (gas phase, Å, at the energy minimum)**

CN[C@@H]1CCC[C@@]2(S)C[C@H](Cl)NC[C@H](C(C)(C)C)[C@H](C)[C@H]12, C17H33ClN2S

54
CN[C@@H]1CCC[C@@]2(S)C[C@H](Cl)NC[C@H](C(C)(C)C)[C@H](C)[C@H]12
H -3.3531 -2.2554 1.3909
H -4.7483 -1.5534 0.5693
H -1.5886 -3.2641 -0.0171
H 0.5570 -0.1425 1.2951
Cl 1.5425 -4.3276 1.0620
H 1.4692 4.5092 0.2027
H 1.4529 1.7003 2.6580
C -2.8647 -0.7089 -0.0647
N 0.3244 -2.7074 -0.7488
H -1.1420 -1.1741 1.0342
H 3.6238 2.1451 0.5583
C -1.1005 -2.4976 -0.6273
H -1.5212 -2.5642 -1.6322
C 0.8622 1.7918 0.6107
H 0.8006 4.4669 -1.4192
C 0.7664 3.9877 -0.4433
C -3.0974 0.4564 0.9013
H -2.5456 1.3515 0.6148
H 3.1384 -2.1516 0.9034
C -0.1344 -0.1769 -2.1227
C -3.7172 -1.8817 0.4318
H -2.8806 0.6024 -1.8102
H -0.9745 0.9053 -0.5341
H -3.7273 -2.7099 -0.2756
H 2.8088 -0.3124 2.1667
H 0.6126 -3.4100 -1.4094
C -1.3595 -1.1056 -0.0376
H 0.6229 2.1973 -1.3575
H 3.8917 1.8930 2.2748
S 3.0619 0.1324 -1.5056
H -3.2140 -1.0926 -2.1862
H -1.0746 -0.3456 -2.6451
C 3.1789 0.1547 1.2447
C 0.8403 0.2657 0.3175
C 2.4118 -1.9007 0.1332
C 2.2752 -0.3354 0.0882
N 1.1447 2.5875 -0.5847
H 2.8100 -2.2767 -0.8110
H -2.7976 0.1840 1.9151
H -0.1548 2.0245 0.9709
H 0.5358 -0.9972 -2.3409
H 0.5705 -2.2067 1.2208
C -0.3986 -0.0198 -0.6190
H 0.3142 0.7181 -2.5504
H 4.1798 -0.2379 1.0643
C 3.2220 1.6559 1.4468
H -4.1563 0.7177 0.9230
H -4.4398 -0.1038 -1.4010
C -3.3682 -0.3031 -1.4498
H 2.8254 1.4499 -1.4153
C 1.8215 2.1587 1.7355
H -0.2404 4.1177 -0.0239
H 1.8089 3.2366 1.8979
C 1.1249 -2.6476 0.4006

Vibrational wavenumbers, cm⁻¹: 25, 57, 65, 70, 81, 106, 128, 151, 164, 178, 196, 201, 217, 232, 238, 250, 250, 272, 292, 299, 302, 308, 323, 330, 337, 346, 351, 355, 367, 404, 405, 426, 449, 455, 482, 498, 526, 555, 576, 602, 613, 660, 698, 731, 784, 811, 813, 837, 849, 870, 881, 896, 919, 935, 944, 950, 959, 972, 981, 985, 1009, 1018, 1024, 1045, 1056, 1068, 1082, 1103, 1110, 1112, 1124, 1127, 1141, 1150, 1162, 1170, 1189, 1221, 1226, 1235, 1246, 1250, 1260, 1268, 1278, 1301, 1307, 1318, 1328, 1346, 1353, 1360, 1366, 1373, 1376, 1383, 1393, 1399, 1403, 1405, 1409, 1418, 1423, 1430, 1432, 1460, 1477, 1483, 1487, 1488, 1489, 1491, 1493, 1494, 1503, 1507, 1512, 1513, 1518, 1521, 1525, 1528, 1533, 2653, 2902, 2966, 2984, 2991, 3002, 3009, 3022, 3024, 3027, 3029, 3033, 3046, 3049, 3063, 3076, 3081, 3082, 3091, 3094, 3095, 3097, 3101, 3106, 3108, 3111, 3112, 3122, 3130, 3153, 3189, 3542, 3604
Zero-point energy: 13.259 eV
Entropy at 298.15 K (vibrations below 60 cm^-1 counted as 60): 650.4 J/(mol K)
Rotational constants (GHz): 0.288, 0.243, 0.164

CN[C@@H]1CCC[C@@]2([N+](=O)[O-])CCO[C@@H]12, C9H16N2O3

30
CN[C@@H]1CCC[C@@]2([N+](=O)[O-])CCO[C@@H]12
N 0.0103 0.6640 2.3196
H -1.3320 1.3302 -1.4901
N 0.5137 -2.5265 -1.2505
C 0.4261 -0.7608 0.4340
C -1.8267 0.4844 -1.0064
H -1.8540 -1.6552 -1.1260
H 0.9638 0.3823 2.5132
C -0.1998 2.0080 2.8357
H -2.1817 -0.2289 1.0053
H -1.2577 2.2623 2.8035
H 1.5711 -0.6061 -2.6575
H 0.3517 2.7776 2.2789
C 1.2571 -0.1957 -1.7040
H 0.1135 2.0432 3.8764
H 0.8534 0.8019 -1.8658
C 2.3847 -0.1794 -0.6628
H 0.0536 -1.5630 1.0703
C -0.1947 0.5561 0.8855
O 1.4234 -2.8288 -2.0053
O 1.8414 -0.7359 0.5456
H -2.1206 1.5215 0.8634
C -1.2527 -0.8339 -1.5160
H -1.2870 -0.8854 -2.6057
H 0.3157 1.3780 0.3517
C -1.6685 0.5968 0.5053
H -2.8788 0.5394 -1.2843
C 0.1811 -1.0441 -1.0462
H 3.2213 -0.8084 -0.9575
O -0.1748 -3.3253 -0.6368
H 2.7470 0.8316 -0.4731

Vibrational wavenumbers, cm⁻¹: 50, 70, 105, 116, 128, 168, 206, 222, 270, 296, 302, 338, 384, 409, 454, 482, 509, 536, 605, 676, 716, 759, 821, 832, 853, 878, 886, 903, 922, 953, 964, 1002, 1024, 1052, 1080, 1099, 1113, 1126, 1135, 1178, 1185, 1200, 1211, 1233, 1243, 1250, 1264, 1306, 1326, 1331, 1346, 1358, 1373, 1384, 1387, 1397, 1406, 1416, 1462, 1482, 1493, 1497, 1500, 1508, 1513, 1530, 1533, 1604, 2905, 2966, 3035, 3040, 3049, 3050, 3084, 3089, 3091, 3098, 3103, 3106, 3115, 3130, 3161, 3516
Zero-point energy: 7.061 eV
Entropy at 298.15 K (vibrations below 60 cm^-1 counted as 60): 468.1 J/(mol K)
Rotational constants (GHz): 1.146, 0.556, 0.478